# Bonds broken and formed, calculated (isolated molecules, 298.15 K, bond dissociation enthalpies in kcal/mol, from a machine-learned potential, ±0.6 kcal/mol)

CC(C)(C)c1cnc(C(C)(C)C)cn1 + ClCl → Cl + CC(C)(C)c1cnc(C(C)(C)C)c(Cl)n1
Broken: H-C in CC(C)(C)c1cnc(C(C)(C)C)cn1 105.3, Cl-Cl in ClCl 57.8
Formed: H-Cl in Cl 103.0, C-Cl in CC(C)(C)c1cnc(C(C)(C)C)c(Cl)n1 87.5
ΔH = 163.1 - 190.5 = -27.4 kcal/mol

CC(C)(C)c1cnc(C(F)(F)F)cn1 + N → CC(C)(C)N + FC(F)(F)c1cnccn1
Broken: C-C in CC(C)(C)c1cnc(C(F)(F)F)cn1 97.7, N-H in N 107.2
Formed: C-N in CC(C)(C)N 85.8, C-H in FC(F)(F)c1cnccn1 108.2
ΔH = 204.9 - 194.0 = 10.9 kcal/mol